**Calculated enthalpies of isomers (isolated molecules, 298.15 K, ±0.2 kcal/mol)**

C4H8BrN:

isomer: enthalpy above the lowest of these (kcal/mol)
CCC(=N)CBr: 0.0
C/C(Br)=C/CN: 7.3
C=C[C@H](N)CBr: 7.5
NC/C=C/CBr: 9.4
NCC/C=C\Br: 10.3
C=CN(C)CBr: 10.7
NC[C@H]1C[C@H]1Br: 17.2
CN(C)/C=C/Br: 18.0

C6H12O2:

CC[C@H]1C[C@@H](O)CO1: 0.0
CC[C@H]1C[C@H](O)CO1: 0.3

C7H12O2S:

COC[C@H]1CC[C@H](S)C1=O: 0.0
COC[C@H]1CC[C@@H](S)C1=O: 0.3